Isomers (calculated, isolated molecules, 298.15 K)

C11H12FNO2 (±1 kJ/mol):

isomer: ΔH relative to the lowest isomer listed (kJ/mol)
NCC(=O)/C=C\[C@@H](O)c1ccc(F)cc1: 0.0
NCC(=O)/C=C/[C@@H](O)c1ccc(F)cc1: 0.9

C12H20BrN3O3S (±1.3 kJ/mol):

C[C@@H](CCO)[C@@](Br)(CC#N)[C@]1([N+](=O)[O-])S[C@H](N)C[C@@H]1C: 5.4
C[C@@H]1C[C@@H](N)S[C@@]1([N+](=O)[O-])[C@@](Br)(CC#N)[C@@H](C)CCO: 2.7
C[C@@H](CCO)[C@@](Br)(CC#N)[C@]1([N+](=O)[O-])S[C@@H](N)C[C@@H]1C: 0.0
C[C@@H](CCO)[C@](Br)(CC#N)[C@]1([N+](=O)[O-])S[C@H](N)C[C@@H]1C: 12.6

C8H14ClNO3 (±2 kJ/mol):

CO[C@@]1(Cl)CCCN1C[C@@H](O)C=O: 0.0
CO[C@@H]1CC[C@@H](Cl)CC[C@H]1[N+](=O)[O-]: 207.0

C12H16N2O (±1 kJ/mol):

CC(=O)N/C=C\N(C)Cc1ccccc1: 0.0
CC(=O)N/C=C/N(C)Cc1ccccc1: 9.2

C8H9NO2 (±2 kJ/mol):

COC(=O)c1ccccc1N: 1.1
NC(=O)c1ccccc1CO: 0.0
CCc1ccccc1[N+](=O)[O-]: 303.1

C13H23N6PS (±1.3 kJ/mol):

CP(C)c1nc(/N=C/S[C@@H]2NC[C@@H]3CCCC[C@H]3N2)n[nH]1: 0.0
CP(C)c1nc(/N=C/S[C@@H]2NC[C@H]3CCCC[C@H]3N2)n[nH]1: 47.9
CP(C)c1nc(/N=C/S[C@@H]2NC[C@@H]3CCCC[C@@H]3N2)n[nH]1: 21.9
CP(C)c1nc(/N=C/S[C@@H]2NC[C@H]3CCCC[C@@H]3N2)n[nH]1: 17.4